Calculated acidities (isolated molecules, 298.15 K, ±0.5 kcal/mol):

carbamoylbenzene (NC(=O)c1ccccc1):

ion formed: atom; deprotonation enthalpy (kcal/mol)
[NH-]C(=O)c1ccccc1: N; 354.0

CCc1cnc(O)nc1:

CCc1cnc([O-])nc1: O; 344.3

CN=C(CC=O)OC:

CN=C([CH-]C=O)OC: C; 343.5